**Computed electron affinities of radicals (gas phase, 298.15 K, ±0.5 kcal/mol)**

radical: anion, electron affinity (kcal/mol)
- [NH]Cc1ccc(C(F)(F)F)nn1: [NH-]Cc1ccc(C(F)(F)F)nn1, 37.9
- [O]NC(=O)CCF: O=C(CCF)N[O-], 43.7
- O=C([CH]CF)NO: O=C([CH-]CF)NO, 56.2
- CC(C)CNS(=O)(=O)[CH]Br: CC(C)CNS(=O)(=O)[CH-]Br, 56.7
- O=C(CCF)[N]O: O=C(CCF)[N-]O, 61.7
- CC(C)C[N]S(=O)(=O)CBr: CC(C)C[N-]S(=O)(=O)CBr, 76.4